# Calculated bond lengths and angles (gas phase, atoms numbered as in the SMILES, hydrogens last)

## C(=N\C1CCCCCCC1)/c1ccc(Nc2nnns2)s1

bond: length (Å)
C1=N2: 1.273
N2-C3: 1.459
C3-C4: 1.536
C4-C5: 1.529
C5-C6: 1.530
C6-C7: 1.536
C7-C8: 1.532
C8-C9: 1.524
C9-C10: 1.524
C1-C11: 1.449
C11:C12: 1.369
C12:C13: 1.416
C13:C14: 1.371
C14-N15: 1.386
N15-C16: 1.354
C16:N17: 1.322
N17:N18: 1.342
N18:N19: 1.272
N19:S20: 1.704
C14:S21: 1.727
C10-C3: 1.534
S21:C11: 1.728
S20:C16: 1.707

angle: value (degrees)
N2-C1-C11: 121.3
C1-N2-C3: 117.6
N2-C3-C4: 108.6
N2-C3-C10: 106.4
C4-C3-C10: 114.1
C3-C4-C5: 115.1
C4-C5-C6: 118.7
C5-C6-C7: 115.5
C6-C7-C8: 114.9
C7-C8-C9: 116.6
C8-C9-C10: 116.8
C9-C10-C3: 117.2
C1-C11-C12: 128.8
C1-C11-S21: 119.6

## C(=N/[C@H]1CCCCCCN1)/[C@H]1CCCc2cncnc21

bond: length (Å)
C1=N2: 1.269
N2-C3: 1.468
C3-C4: 1.532
C4-C5: 1.536
C5-C6: 1.533
C6-C7: 1.526
C7-C8: 1.523
C8-C9: 1.529
C9-N10: 1.469
C1-C11: 1.522
C11-C12: 1.535
C12-C13: 1.524
C13-C14: 1.524
C14-C15: 1.506
C15:C16: 1.392
C16:N17: 1.331
N17:C18: 1.335
C18:N19: 1.328
N19:C20: 1.340
N10-C3: 1.452
C20-C11: 1.505
C20:C15: 1.393

angle: value (degrees)
N2-C1-C11: 128.0
C1-N2-C3: 119.9
N2-C3-C4: 108.4
N2-C3-N10: 110.7
C4-C3-N10: 115.0
C3-C4-C5: 116.7
C4-C5-C6: 114.4
C5-C6-C7: 116.8
C6-C7-C8: 116.5
C7-C8-C9: 115.0
C8-C9-N10: 112.5
C9-N10-C3: 117.0
C1-C11-C12: 110.6
C1-C11-C20: 108.8

## C(=N/[C@H]1CCCCCCN1)/[C@@H]1CCCc2cncnc21

bond: length (Å)
C1=N2: 1.267
N2-C3: 1.457
C3-C4: 1.542
C4-C5: 1.535
C5-C6: 1.532
C6-C7: 1.525
C7-C8: 1.523
C8-C9: 1.533
C9-N10: 1.458
C1-C11: 1.513
C11-C12: 1.532
C12-C13: 1.523
C13-C14: 1.523
C14-C15: 1.505
C15:C16: 1.392
C16:N17: 1.331
N17:C18: 1.334
C18:N19: 1.328
N19:C20: 1.339
N10-C3: 1.452
C20-C11: 1.511
C20:C15: 1.395

angle: value (degrees)
N2-C1-C11: 130.0
C1-N2-C3: 120.7
N2-C3-C4: 108.6
N2-C3-N10: 106.5
C4-C3-N10: 118.8
C3-C4-C5: 116.1
C4-C5-C6: 114.3
C5-C6-C7: 116.7
C6-C7-C8: 116.8
C7-C8-C9: 116.5
C8-C9-N10: 115.9
C9-N10-C3: 118.9
C1-C11-C12: 109.5
C1-C11-C20: 110.1

## C(=N\[C@H]1CCCCCCN1)/[C@@H]1CCCc2cncnc21

bond: length (Å)
C1=N2: 1.266
N2-C3: 1.468
C3-C4: 1.520
C4-C5: 1.525
C5-C6: 1.533
C6-C7: 1.537
C7-C8: 1.529
C8-C9: 1.524
C9-N10: 1.468
C1-C11: 1.512
C11-C12: 1.525
C12-C13: 1.524
C13-C14: 1.523
C14-C15: 1.505
C15:C16: 1.392
C16:N17: 1.332
N17:C18: 1.333
C18:N19: 1.329
N19:C20: 1.340
N10-C3: 1.447
C20-C11: 1.511
C20:C15: 1.394

angle: value (degrees)
N2-C1-C11: 122.5
C1-N2-C3: 116.9
N2-C3-C4: 107.6
N2-C3-N10: 110.6
C4-C3-N10: 112.7
C3-C4-C5: 115.9
C4-C5-C6: 117.1
C5-C6-C7: 114.9
C6-C7-C8: 114.6
C7-C8-C9: 116.7
C8-C9-N10: 112.6
C9-N10-C3: 116.4
C1-C11-C12: 113.4
C1-C11-C20: 108.0

## C(=N/[C@H]1CCCCCCS1)/c1cnnc2nccnc12

bond: length (Å)
C1=N2: 1.273
N2-C3: 1.453
C3-C4: 1.531
C4-C5: 1.536
C5-C6: 1.530
C6-C7: 1.525
C7-C8: 1.524
C8-C9: 1.529
C9-S10: 1.815
C1-C11: 1.485
C11:C12: 1.377
C12:N13: 1.360
N13:N14: 1.301
N14:C15: 1.361
C15:N16: 1.362
N16:C17: 1.306
C17:C18: 1.426
C18:N19: 1.307
N19:C20: 1.365
S10-C3: 1.818
C20:C11: 1.409
C20:C15: 1.407

angle: value (degrees)
N2-C1-C11: 128.5
C1-N2-C3: 121.0
N2-C3-C4: 108.4
N2-C3-S10: 109.4
C4-C3-S10: 117.6
C3-C4-C5: 116.6
C4-C5-C6: 114.8
C5-C6-C7: 116.9
C6-C7-C8: 116.6
C7-C8-C9: 116.5
C8-C9-S10: 114.3
C9-S10-C3: 103.4
C1-C11-C12: 123.6
C1-C11-C20: 120.5

## C(=N/[C@H]1CCCCCS1)/c1nc[nH]n1

bond: length (Å)
C1=N2: 1.273
N2-C3: 1.458
C3-C4: 1.524
C4-C5: 1.528
C5-C6: 1.534
C6-C7: 1.528
C7-C8: 1.524
C8-S9: 1.813
C1-C10: 1.470
C10:N11: 1.368
N11:C12: 1.314
C12:N13: 1.344
N13:N14: 1.343
S9-C3: 1.821
N14:C10: 1.330

angle: value (degrees)
N2-C1-C10: 130.9
C1-N2-C3: 121.2
N2-C3-C4: 108.7
N2-C3-S9: 109.5
C4-C3-S9: 115.3
C3-C4-C5: 117.3
C4-C5-C6: 113.8
C5-C6-C7: 115.3
C6-C7-C8: 114.8
C7-C8-S9: 115.3
C8-S9-C3: 100.6
C1-C10-N11: 128.1
C1-C10-N14: 117.7
N11-C10-N14: 114.2